Geometry, computed (gas phase, Å, at the energy minimum):

22
C6H11FO3S
C 0.51 -0.05 0.14
C -0.07 -1.45 0.20
O 2.96 -0.77 -0.29
C -1.60 0.97 0.32
O -0.40 0.90 -0.38
H 0.67 -2.12 0.64
S 1.93 -0.04 -0.97
C -1.35 -1.42 1.02
H -3.18 -0.24 1.07
H -1.12 -1.18 2.06
H 2.61 2.01 -0.02
C -2.30 -0.37 0.45
H 1.57 2.23 -1.47
H -0.27 -1.78 -0.82
H -2.62 -0.66 -0.55
H -2.20 1.71 -0.19
H 0.89 0.27 1.11
H -1.83 -2.40 1.01
C 2.38 1.66 -1.03
F -1.35 1.46 1.60
H 3.27 1.70 -1.65
O 1.50 -0.44 -2.27
SMILES: CS(=O)(=O)[C@@H]1CCC[C@@H](F)O1